Relaxed molecules: computed positions (Å); atoms in the order of the SMILES, hydrogens last

C#C[C@H]1CC[C@H]1C(C)(C)C:

Bonds of each atom but hydrogen, with their lengths:
C1: C2 1.208, H11 1.061
C2: C1 1.208, C3 1.453
C3: C2 1.453, C4 1.547, C6 1.573, H12 1.092
C4: C3 1.547, C5 1.541, H13 1.088, H14 1.087
C5: C4 1.541, C6 1.553, H15 1.087, H16 1.090
C6: C3 1.573, C5 1.553, C7 1.533, H17 1.092
C7: C6 1.533, C8 1.530, C9 1.530, C10 1.529
C8: C7 1.530, H18 1.087, H19 1.092, H20 1.092
C9: C7 1.530, H21 1.090, H22 1.090, H23 1.091
C10: C7 1.529, H24 1.089, H25 1.092, H26 1.090

atom x y z
C1 -0.346 3.265 0.592
C2 -0.057 2.367 -0.162
C3 0.344 1.326 -1.093
C4 1.824 0.875 -1.092
C5 1.353 -0.562 -1.388
C6 -0.086 -0.180 -0.946
C7 -0.542 -0.724 0.413
C8 -1.924 -0.160 0.748
C9 -0.665 -2.244 0.285
C10 0.432 -0.404 1.547
H11 -0.609 4.045 1.261
H12 0.067 1.648 -2.099
H13 2.476 1.357 -1.817
H14 2.260 0.967 -0.100
H15 1.841 -1.359 -0.833
H16 1.399 -0.801 -2.450
H17 -0.856 -0.452 -1.671
H18 -1.899 0.921 0.864
H19 -2.292 -0.595 1.679
H20 -2.638 -0.404 -0.041
H21 -1.025 -2.672 1.221
H22 0.294 -2.707 0.053
H23 -1.372 -2.512 -0.502
H24 0.534 0.670 1.699
H25 0.064 -0.840 2.478
H26 1.419 -0.824 1.356

C[S@](=O)CCN:

Bonds of each atom but hydrogen, with their lengths:
C1: S2 1.793, H7 1.089, H8 1.087, H9 1.088
S2: C1 1.793, O3 1.488, C4 1.805
O3: S2 1.488
C4: S2 1.805, C5 1.521, H10 1.091, H11 1.092
C5: C4 1.521, N6 1.456, H12 1.098, H13 1.090
N6: C5 1.456, H14 1.014, H15 1.010

atom x y z
C1 0.339 -2.262 -0.826
S2 1.042 -0.657 -0.446
O3 1.498 -0.713 0.969
C4 -0.516 0.254 -0.474
C5 -0.319 1.652 0.093
N6 -0.322 1.595 1.548
H7 -0.126 -2.230 -1.810
H8 1.156 -2.979 -0.822
H9 -0.387 -2.516 -0.056
H10 -1.250 -0.292 0.121
H11 -0.825 0.282 -1.521
H12 0.591 2.087 -0.340
H13 -1.154 2.274 -0.231
H14 0.432 0.993 1.860
H15 -0.161 2.514 1.936

C=C(C)CCCC(F)F:

Bonds of each atom but hydrogen, with their lengths:
C1: C2 1.335, H10 1.083, H11 1.081
C2: C1 1.335, C3 1.499, C4 1.505
C3: C2 1.499, H12 1.088, H13 1.091, H14 1.092
C4: C2 1.505, C5 1.529, H15 1.092, H16 1.094
C5: C4 1.529, C6 1.522, H17 1.090, H18 1.092
C6: C5 1.522, C7 1.500, H19 1.092, H20 1.090
C7: C6 1.500, F8 1.360, F9 1.364, H21 1.090
F8: C7 1.360
F9: C7 1.364

atom x y z
C1 -0.439 1.788 1.770
C2 0.105 1.511 0.583
C3 1.579 1.632 0.338
C4 -0.737 1.058 -0.579
C5 -0.364 -0.331 -1.099
C6 -0.497 -1.401 -0.025
C7 -0.154 -2.769 -0.537
F8 -0.318 -3.696 0.445
F9 1.157 -2.817 -0.909
H10 0.168 2.120 2.603
H11 -1.504 1.696 1.934
H12 2.092 2.022 1.215
H13 1.775 2.298 -0.504
H14 2.020 0.665 0.089
H15 -1.788 1.063 -0.283
H16 -0.629 1.776 -1.397
H17 0.657 -0.328 -1.482
H18 -1.012 -0.577 -1.943
H19 -1.520 -1.433 0.356
H20 0.158 -1.191 0.821
H21 -0.748 -3.086 -1.394